Enthalpies of homolysis, computed (gas phase, 298.15 K, some bonds left out, ±0.6 kcal/mol)

CC(=O)NN1CCN(c2ccccc2)CC1

bond: radicals formed | enthalpy of homolysis (kcal/mol)
C-H: CC(=O)NN1CCN(c2cc[c]cc2)CC1 + [H] (hydrogen atom) | 113.6
C-H: CC(=O)NN1CCN(c2c[c]ccc2)CC1 + [H] (hydrogen atom) | 112.3
C-H: CC(=O)NN1CCN(c2[c]cccc2)CC1 + [H] (hydrogen atom) | 111.5
C-H: [CH2]C(=O)NN1CCN(c2ccccc2)CC1 + [H] (hydrogen atom) | 98.3
C-N: CC(=O)NN1CC[N]CC1 + [c]1ccccc1 (phenyl radical) | 96.3
C-H: CC(=O)NN1[CH]CN(c2ccccc2)CC1 + [H] (hydrogen atom) | 95.2
C-H: CC(=O)NN1C[CH]N(c2ccccc2)CC1 + [H] (hydrogen atom) | 91.3
C-C: [CH3] (methyl radical) + O=[C]NN1CCN(c2ccccc2)CC1 | 87.8
N-H: CC(=O)[N]N1CCN(c2ccccc2)CC1 + [H] (hydrogen atom) | 87.6
C-N: C[C]=O (acetyl radical) + [NH]N1CCN(c2ccccc2)CC1 | 76.8
N-N: CC([NH])=O + c1ccc(N2CC[N]CC2)cc1 | 72.6

CC(=O)NN1CCNCC1

C-H: [CH2]C(=O)NN1CCNCC1 + [H] (hydrogen atom) | 98.3
N-H: CC(=O)NN1CC[N]CC1 + [H] (hydrogen atom) | 95.7
C-H: CC(=O)NN1[CH]CNCC1 + [H] (hydrogen atom) | 94.6
C-H: CC(=O)NN1C[CH]NCC1 + [H] (hydrogen atom) | 93.2
C-C: [CH3] (methyl radical) + O=[C]NN1CCNCC1 | 87.4
N-H: CC(=O)[N]N1CCNCC1 + [H] (hydrogen atom) | 84.5
C-N: C[C]=O (acetyl radical) + [NH]N1CCNCC1 | 75.7
N-N: CC([NH])=O + C1CNCC[N]1 | 71.3

CC(=O)ON1CCN(Br)CC1

C-H: [CH2]C(=O)ON1CCN(Br)CC1 + [H] (hydrogen atom) | 96.6
C-H: CC(=O)ON1[CH]CN(Br)CC1 + [H] (hydrogen atom) | 94.4
C-C: [CH3] (methyl radical) + O=[C]ON1CCN(Br)CC1 | 90.8
C-O: C[C]=O (acetyl radical) + [O]N1CCN(Br)CC1 | 65.4
N-O: CC([O])=O + BrN1CC[N]CC1 | 52.8
Br-N: CC(=O)ON1CC[N]CC1 + [Br] (bromine atom) | 46.7

CC(=O)ON1CCN(C(=O)O)CC1

O-H: CC(=O)ON1CCN(C([O])=O)CC1 + [H] (hydrogen atom) | 108.4
C-O: CC(=O)ON1CCN([C]=O)CC1 + [OH] (hydroxyl radical) | 108.0
C-H: [CH2]C(=O)ON1CCN(C(=O)O)CC1 + [H] (hydrogen atom) | 98.5
C-N: CC(=O)ON1CC[N]CC1 + O=[C]O | 97.5
C-H: CC(=O)ON1[CH]CN(C(=O)O)CC1 + [H] (hydrogen atom) | 96.7
C-H: CC(=O)ON1C[CH]N(C(=O)O)CC1 + [H] (hydrogen atom) | 95.2
C-C: [CH3] (methyl radical) + O=[C]ON1CCN(C(=O)O)CC1 | 92.3
C-O: C[C]=O (acetyl radical) + [O]N1CCN(C(=O)O)CC1 | 67.4
N-O: CC([O])=O + O=C(O)N1CC[N]CC1 | 54.8

CC(=O)ON1CCN(C(C)C)CC1

C-H: [CH2]C(C)N1CCN(OC(C)=O)CC1 + [H] (hydrogen atom) | 101.3
C-H: [CH2]C(=O)ON1CCN(C(C)C)CC1 + [H] (hydrogen atom) | 100.1
C-H: CC(=O)ON1[CH]CN(C(C)C)CC1 + [H] (hydrogen atom) | 96.6
C-H: C[C](C)N1CCN(OC(C)=O)CC1 + [H] (hydrogen atom) | 92.3
C-H: CC(=O)ON1C[CH]N(C(C)C)CC1 + [H] (hydrogen atom) | 92.2
C-C: [CH3] (methyl radical) + CC(C)N1CCN(O[C]=O)CC1 | 91.7
C-C: C[CH]N1CCN(OC(C)=O)CC1 + [CH3] (methyl radical) | 81.4
C-N: CC(=O)ON1CC[N]CC1 + C[CH]C (isopropyl radical) | 79.3
C-O: C[C]=O (acetyl radical) + CC(C)N1CCN([O])CC1 | 66.6
N-O: CC([O])=O + CC(C)N1CC[N]CC1 | 55.1

CC(=O)ON1CCN(C(F)(F)F)CC1

C-F: CC(=O)ON1CCN([C](F)F)CC1 + [F] (fluorine atom) | 125.7
C-H: [CH2]C(=O)ON1CCN(C(F)(F)F)CC1 + [H] (hydrogen atom) | 97.7
C-N: CC(=O)ON1CC[N]CC1 + F[C](F)F | 96.4
C-H: CC(=O)ON1[CH]CN(C(F)(F)F)CC1 + [H] (hydrogen atom) | 95.9
C-H: CC(=O)ON1C[CH]N(C(F)(F)F)CC1 + [H] (hydrogen atom) | 95.8
C-C: [CH3] (methyl radical) + O=[C]ON1CCN(C(F)(F)F)CC1 | 92.0
C-O: C[C]=O (acetyl radical) + [O]N1CCN(C(F)(F)F)CC1 | 66.6
N-O: CC([O])=O + FC(F)(F)N1CC[N]CC1 | 54.4